Computed electron affinities of radicals (gas phase, 298.15 K, ±0.6 kcal/mol)

radical,anion,electron affinity (kcal/mol)
[NH]NC(F)(F)C1CO1,[NH-]NC(F)(F)C1CO1,20.1
N[C](N)C(=O)NCc1ccccc1,N[C-](N)C(=O)NCc1ccccc1,21.3
N[N]C(F)(F)C1CO1,N[N-]C(F)(F)C1CO1,34.6
[NH]C(N)C(=O)NCc1ccccc1,[NH-]C(N)C(=O)NCc1ccccc1,40.3
CC(=O)N[C](O)C(=O)Cc1ccc(C#N)cc1,CC(=O)N[C-](O)C(=O)Cc1ccc(C#N)cc1,42.5
N#Cc1ccc(C([NH])CCl)cc1,N#Cc1ccc(C([NH-])CCl)cc1,46.6
CC(C)(C)CC([O])CC1CC1,CC(C)(C)CC([O-])CC1CC1,49.9
CC(=O)OC1CCN([S])C(=O)C1,CC(=O)OC1CCN([S-])C(=O)C1,50.0
[CH2]C(=O)OC1CCN(S)C(=O)C1,[CH2-]C(=O)OC1CCN(S)C(=O)C1,50.8
CP(C)c1ncc([NH])cn1,CP(C)c1ncc([NH-])cn1,51.3
[NH]c1ccc(CSSC[N+](=O)[O-])cc1,[NH-]c1ccc(CSSC[N+](=O)[O-])cc1,51.4
CC(C)(C[O])CBr,CC(C)(C[O-])CBr,53.1
CC(=O)OC1[CH]C(=O)N(S)CC1,CC(=O)OC1[CH-]C(=O)N(S)CC1,53.5
Cc1snnc1[O],Cc1snnc1[O-],58.4
CS(=O)(=O)c1nc2ccc([S])cc2[nH]1,CS(=O)(=O)c1nc2ccc([S-])cc2[nH]1,63.4
[CH2]S(=O)(=O)c1nc2ccc(S)cc2[nH]1,[CH2-]S(=O)(=O)c1nc2ccc(S)cc2[nH]1,66.8
NC(N)C(=O)[N]Cc1ccccc1,NC(N)C(=O)[N-]Cc1ccccc1,72.6
CC(=O)NC(O)C(=O)[CH]c1ccc(C#N)cc1,CC(=O)NC(O)C(=O)[CH-]c1ccc(C#N)cc1,73.4
CC(=O)NC([O])C(=O)Cc1ccc(C#N)cc1,CC(=O)NC([O-])C(=O)Cc1ccc(C#N)cc1,77.9
CC(=O)[N]C(O)C(=O)Cc1ccc(C#N)cc1,CC(=O)[N-]C(O)C(=O)Cc1ccc(C#N)cc1,84.9
CS(=O)(=O)C1=Nc2ccc(S)cc2[N]1,CS(=O)(=O)c1nc2ccc(S)cc2[n-]1,89.0